Enthalpies of isomers, computed (gas phase, 298.15 K):

**C9H14ClNO3S (±3 kJ/mol)**

isomer: relative enthalpy (kJ/mol)
CC[C@H](Cl)c1cc(O[C@H](CO)OC)sn1: 0.0
O=[N+]([O-])[C@]12CCC[C@@H](S)[C@]1(Cl)CCOC2: 145.1

**C9H16N2O (±0.9 kJ/mol)**

C#CCC/N=C(\CN(C)C)OC: 0.0
C#CCC/N=C(/CN(C)C)OC: 14.0

**C10H15NO2 (±1 kJ/mol)**

C=C[C@H](CC(=O)O)N/C=C/C(=C)C: 0.0
C=C[C@H](CC(=O)O)N/C=C\C(=C)C: 7.6

**C10H10O4S (±1 kJ/mol)**

CC(=O)O[C@H]1COC(=O)[C@@H]1c1cccs1: 0.0
CC(=O)O[C@H]1COC(=O)[C@H]1c1cccs1: 1.7

**C9H12N2O4S (±1.1 kJ/mol)**

C=CO[C@H]1COCO[C@@H]1SCc1cnon1: 0.0
C=CO[C@H]1COCO[C@H]1SCc1cnon1: 4.8

**C11H9NO2 (±3 kJ/mol)**

Cc1ccc2ccc(C(=O)O)nc2c1: 0.0
O=C(O)c1ccc(-c2ccccc2)[nH]1: 23.4
NC(=O)c1ccc(-c2ccccc2)o1: 78.8
N#Cc1ccc([C@H]2COC(=O)C2)cc1: 96.1
N#C/C=C/c1cccc(CC(=O)O)c1: 105.4
N#C[C@H]1C(=O)OC[C@@H]1c1ccccc1: 116.9
CC(=O)c1cccc(C(=O)CC#N)c1: 126.9
N#Cc1ccc(/C=C(\O)CC=O)cc1: 179.9
Cc1ccc(-c2cc(C=O)no2)cc1: 242.0
C#C[C@H]1C(=O)OC[C@@H]1c1ccncc1: 275.7
C#C/C(O)=C/C(=O)Cc1ccncc1: 307.3
C#C/C=N/C(=O)COc1ccccc1: 374.7